Bonds broken and formed, computed (gas phase, 298.15 K, bond dissociation enthalpies in kJ/mol, ±2 kJ/mol):

CC(=O)C(=O)C(=O)C1CO1 + hydrogen peroxide (OO) → acetic acid (CC(=O)O) + O=C(O)C(=O)C1CO1: ΔH -400.6 kJ/mol
  broken: C-C in CC(=O)C(=O)C(=O)C1CO1 289.4, O-O in hydrogen peroxide (OO) 209.5
  formed: C-O in acetic acid (CC(=O)O) 457.5, C-O in O=C(O)C(=O)C1CO1 442.0

CC(=O)C(=O)C(=O)Cc1ccccc1 + hydrogen fluoride (F) → CC(=O)C(=O)C(=O)F + toluene (Cc1ccccc1): ΔH 13.5 kJ/mol
  broken: C-C in CC(=O)C(=O)C(=O)Cc1ccccc1 264.7, F-H in hydrogen fluoride (F) 570.3
  formed: C-F in CC(=O)C(=O)C(=O)F 446.8, C-H in toluene (Cc1ccccc1) 374.7